**Calculated isomers (isolated molecules, 298.15 K)**

**C5H10ClNO2 (±1.7 kJ/mol)**

| isomer | enthalpy above the lowest of these (kJ/mol) |
| --- | --- |
| CON1CCO[C@H](Cl)C1 | 300.4 |
| CO[C@H]1CN(Cl)CCO1 | 262.8 |
| OC[C@H]1CN(Cl)CCO1 | 237.8 |
| COCOC(=N)CCCl | 151.3 |
| OCN1CCO[C@H](Cl)C1 | 149.1 |
| N=C(CCCO)OCCl | 131.8 |
| CC(C)[C@H](NCl)C(=O)O | 120.5 |
| CC[C@H](N)C(=O)OCCl | 64.8 |
| CCCOC(=O)[C@H](N)Cl | 50.2 |
| CCCNC(=O)OCCl | 35.7 |
| CCCOC(=O)NCCl | 22.4 |
| CC(C)N(CCl)C(=O)O | 0.0 |

**C11H13BN2O4S (±3 kJ/mol)**

| isomer | enthalpy above the lowest of these (kJ/mol) |
| --- | --- |
| CNc1cnc2cc(B(O)O)c(S(C)(=O)=O)cc2c1 | 39.4 |
| CS(=O)(=O)c1cccc2ccnc(CNB(O)O)c12 | 0.0 |

**C9H8ClN7O2 (±1.2 kJ/mol)**

| isomer | enthalpy above the lowest of these (kJ/mol) |
| --- | --- |
| COc1cc(Cl)ncc1/N=C(\C=N/O)n1ncnn1 | 13.3 |
| COc1cc(Cl)ncc1/N=C(/C=N\O)n1ncnn1 | 12.6 |
| COc1cc(Cl)ncc1/N=C(\C=N\O)n1ncnn1 | 6.7 |
| COc1cc(Cl)ncc1/N=C(/C=N/O)n1ncnn1 | 0.0 |

**C5H8OS2 (±0.8 kJ/mol)**

| isomer | enthalpy above the lowest of these (kJ/mol) |
| --- | --- |
| C=CO[C@H](S)/C=C/S | 0.8 |
| C=CO[C@H](S)/C=C\S | 0.0 |

**C14H31NO2Si (±1.2 kJ/mol)**

| isomer | enthalpy above the lowest of these (kJ/mol) |
| --- | --- |
| CC[Si@](C)(CC(C)(C)C)N1COCC[C@H](OC)C1 | 4.4 |
| CC[Si@](C)(CC(C)(C)C)N1COCC[C@@H](OC)C1 | 0.0 |

**C8H10N2O2 (±2 kJ/mol)**

| isomer | enthalpy above the lowest of these (kJ/mol) |
| --- | --- |
| C#CC[C@H]1C(=O)N[C@H]1NC(C)=O | 71.0 |
| CC#C[C@H]1C(=O)N[C@H]1NC(C)=O | 55.7 |
| C#CN1CC[C@H](C(N)=O)CC1=O | 38.8 |
| NC[C@H]1NC(=O)[C@H]1c1ccco1 | 28.6 |
| NC[C@H]1C(=O)N[C@@H]1c1ccco1 | 27.8 |
| C#CC[C@H]1C(=O)NC(=O)[C@@H]1CN | 0.0 |

**C4H8O2 (±1.2 kJ/mol)**

| isomer | enthalpy above the lowest of these (kJ/mol) |
| --- | --- |
| CC(C)/C=[O+]\[O-] | 348.9 |
| OC[C@H]1CCO1 | 73.7 |
| CO/C=C/CO | 71.1 |
| C[C@H]1O[C@@H]1CO | 66.8 |
| C=CCOCO | 60.3 |
| CCOCC=O | 33.9 |
| O/C=C\CCO | 19.1 |
| C/C(O)=C/CO | 0.0 |

**C14H15N7O2S (±1.4 kJ/mol)**

| isomer | enthalpy above the lowest of these (kJ/mol) |
| --- | --- |
| C=C[C@]1(NO)SCC[C@]1(/C=C\c1ncnc2nncnc12)/C=N\O | 33.4 |
| C=C[C@]1(NO)SCC[C@]1(/C=C\c1ncnc2nncnc12)/C=N/O | 19.3 |
| C=C[C@]1(NO)SCC[C@]1(/C=N\O)/C=C/c1ncnc2nncnc12 | 16.1 |
| C=C[C@]1(NO)SCC[C@]1(/C=C/c1ncnc2nncnc12)/C=N/O | 0.0 |